Computed geometry (isolated molecules, Å, at the energy minimum):

46
C14H25N7
H -3.1617 -0.6493 -1.3388
H -1.5870 -2.1361 -0.1349
H 2.1864 2.0580 2.8205
H -2.0207 1.0081 3.0187
N -1.7043 0.1284 -2.6116
H -2.8654 -0.3996 1.1075
C 0.1819 2.7269 2.4459
N 3.6833 0.3486 0.9733
C -1.5146 0.9851 2.0471
H 1.6021 -0.3896 2.7895
C -1.2296 -2.2616 -2.3023
H -2.0103 -3.0188 -2.3591
C 0.1592 -2.6452 -2.8616
H 0.1077 -3.4937 -3.5412
H -1.9363 -1.2761 -4.1881
C 4.1831 -0.6851 0.2256
N 1.6370 1.6281 0.8493
C -2.1148 -0.3147 -1.2753
H -3.4221 1.2725 1.1058
N 2.2209 -0.2146 -0.5609
H 0.5006 -1.3279 -4.6617
N -1.0459 2.3442 1.7692
H 5.1423 -1.1370 0.4035
H 0.9464 -2.8183 -2.1306
H -0.2236 -1.1685 -0.7416
H -0.1257 -0.3380 1.0788
H 0.7975 1.5874 0.2821
H -0.8279 -0.9911 2.5436
H -0.8762 0.6988 -2.4688
C 0.8216 0.3711 2.8558
C -2.5455 0.6358 0.9734
C 1.3040 1.7026 2.2821
C 0.2086 -1.2930 -3.6147
C -0.4177 -0.0832 2.0963
H 4.1390 0.8560 1.7086
C -1.2994 -1.0921 -3.3244
H 0.6009 0.5151 3.9172
N -1.9805 0.8181 -0.3720
C -1.2315 -1.5244 -0.9645
H -0.9310 2.4345 0.7673
H -2.4506 1.5922 -0.8243
H -0.0209 2.8402 3.5134
C 2.4611 0.6055 0.4310
H 0.4978 3.6959 2.0607
N 3.3366 -1.0343 -0.6961
H 0.8251 -0.5609 -3.0936

Structure: c1nnc(N[C@@H]2CC[C@H](CN[C@@H]3C[C@@H]4CC[C@@H]4N3)NC2)[nH]1

34
C11H17N3O2S
C -2.0832 0.2668 2.5433
C 0.2825 1.2886 0.5033
C -1.6811 2.5992 1.5928
H 0.1307 0.7916 -1.5744
O -0.6927 0.0752 2.3621
H 1.3626 1.9894 -1.2388
O 0.6253 -1.8871 -1.2009
H 1.5703 -0.7935 1.7687
N 2.6563 -3.3577 -3.6398
H 2.4471 -1.8375 -0.2204
S 0.1338 -2.9463 -3.5698
H -1.0929 -0.3755 0.3791
C 0.8372 -1.0901 1.0153
H -2.2436 3.5210 1.4373
H -2.1939 0.4457 3.6119
H -0.2173 3.3385 0.1975
H 2.8408 0.3325 -0.5959
C -2.6620 1.4391 1.7557
C 0.9216 1.0638 -0.8693
N 1.9384 0.0248 -0.9233
N 2.4273 -2.7241 -2.4418
C 1.5700 -3.5393 -4.3206
H -1.0998 2.7306 2.5078
H -2.9815 1.1094 0.7643
H 0.4322 -2.0570 1.3108
H 1.0596 1.5900 1.2153
C -0.2630 -0.0411 1.0145
C 1.5625 -1.2123 -0.3121
H -2.6234 -0.6546 2.2982
C 1.1709 -2.4581 -2.2702
H -1.3756 2.2205 -0.4867
H -3.5653 1.7679 2.2728
C -0.7520 2.4060 0.3952
H 1.5582 -4.0264 -5.2819

Structure: c1nnc(O[C@@H]2C[C@H]3OCCCC[C@@H]3CN2)s1

34
C11H17N3O2S
H -1.4782 0.8339 -0.0702
H -0.9489 -3.0576 -1.8989
C 0.3262 0.8909 -1.2092
H -0.8393 2.4630 -0.3143
N -0.7632 0.7289 3.9138
C -0.4266 0.9825 -2.5452
H -0.7958 -2.0753 -4.1585
H 1.6414 -1.5608 0.8284
H 1.5726 -0.8337 -1.5554
H -0.4934 1.7872 1.9015
C 0.7983 -0.5163 -0.8497
S 1.2204 0.1892 5.4501
H -1.9097 -1.2045 -3.1162
H -0.4786 0.8038 7.1419
C -0.3041 0.6946 6.0843
H 1.2269 1.5103 -1.2562
C 0.4757 0.3410 3.8939
H -1.5014 0.9586 -2.3443
O 1.1875 0.0581 2.8134
N 0.1352 1.4193 1.1957
H 2.3113 0.0598 0.5584
C 1.3982 -0.5372 0.5481
C 0.4583 0.0631 1.5651
O -0.2688 -1.4564 -0.8934
C -0.8518 -1.4190 -3.2860
C -0.5574 1.4337 -0.0942
H -0.2232 1.9622 -2.9805
H -0.4652 0.2547 -4.5539
C -0.1304 -0.1039 -3.5795
C -0.3116 -2.1978 -2.1005
N -1.2157 0.9316 5.1969
H 0.9466 -0.2710 -3.6724
H 0.6948 -2.5710 -2.3273
H -0.4301 -0.5618 1.7139

Structure: c1nnc(O[C@@H]2C[C@H]3OCCCC[C@H]3CN2)s1

35
C11H17N5O2
C 0.8336 0.4731 -1.4258
N -0.2811 -2.6839 1.9444
N -0.2571 -0.4255 2.5806
O -0.4696 0.7884 -1.9895
H -2.2930 -2.4899 1.2733
H -1.0216 1.3974 0.7206
N -0.7937 4.2083 -2.1972
C 0.2355 0.9349 2.4084
H 2.3468 -1.8100 -0.2267
C 0.0442 1.3760 0.9587
H 1.5213 1.2413 -1.7708
H 1.3025 1.0347 2.6640
H 1.8437 0.4363 0.3940
C 0.7881 0.3758 0.0951
H -1.5799 -0.6668 0.3508
H -1.2577 -3.5108 0.2686
H -0.3169 -0.6916 3.5530
H 1.5037 -1.5976 2.2013
C -1.2920 -2.5967 0.8617
H 0.4351 2.3817 0.8082
H 0.4000 -1.3193 -2.5117
N -0.9866 -1.4203 0.0310
H -2.7396 4.2461 -3.0447
H 2.1228 -0.9493 -2.4727
N -0.0029 3.1029 -1.8256
H 1.0177 -2.8367 -0.7822
C 0.4751 -1.4467 1.8458
O -1.9254 2.3607 -2.6464
C -1.8849 3.7224 -2.6604
H -0.3232 1.5835 3.0812
C 1.3230 -1.8062 -0.6071
H 0.3429 -3.4574 1.7570
C -0.7206 2.0683 -2.1169
C 0.4025 -1.0749 0.3651
C 1.2072 -0.9484 -1.8852

Structure: c1nnc(O[C@@H]2CC[C@@]34NCN[C@@H]3NCC[C@H]24)o1

35
C11H17N5O2
H -1.0469 -2.1835 0.3470
N 0.6568 -0.7916 -3.3717
C -1.6347 0.3522 1.0569
H 1.3717 2.8443 2.2577
C 0.7154 -0.0032 2.1023
N 0.3759 -1.3275 2.5484
H -3.0767 -0.1443 -0.5299
H -2.0167 1.1932 1.6330
C 1.2830 0.5472 -4.9332
H -2.2909 1.4212 -0.7122
H -0.4075 0.9291 3.4675
H -0.3773 2.9018 2.4949
O -0.6537 0.8153 -2.2402
C -2.1393 0.3913 -0.3958
H 1.8477 -2.1874 1.2738
H 1.1678 1.8815 0.3014
C -0.1111 0.4174 0.8967
H -1.3055 -1.0850 -1.8201
N 0.5089 1.0735 3.0570
H 0.5505 -3.2697 1.7937
C 0.1336 -0.4916 -0.2970
C -1.0150 -0.1967 -1.2605
O 0.4824 1.2904 -4.1188
H 1.7113 1.0292 -5.7917
H 0.8943 -1.5483 3.3899
C 0.4509 2.2691 2.1807
C 0.7682 -2.2519 1.4740
H 1.7734 0.0470 1.7847
H 1.1088 -0.3372 -0.7620
C 0.1414 0.3794 -3.1862
H -1.9259 -0.5653 1.5646
N 1.4197 -0.6677 -4.5501
H 0.3606 -2.6099 -0.6093
N 0.2706 1.8288 0.7692
C 0.0082 -1.9512 0.1852

Structure: c1nnc(O[C@@H]2CC[C@@]34NCN[C@H]3NCC[C@@H]24)o1

33
C11H14N6S2
N -0.2618 0.1447 -2.9222
H 1.0251 1.2452 -4.2225
H 2.5401 1.8681 -0.9854
C 0.5442 -2.9790 5.4518
H 1.0935 -3.5098 6.2119
N -0.0834 0.5117 0.4398
H 1.1728 2.6779 -0.1985
C 0.3721 -1.7967 0.5951
H -2.2470 0.7645 -2.5619
H -2.0533 -1.8159 1.7402
H -0.3997 -0.5971 -3.5951
H 1.2850 2.9833 -2.6834
N 1.8780 -0.4661 -0.4880
N 0.1947 -3.5214 4.3285
C -1.6936 -0.7931 1.6723
C -1.3194 1.1512 -2.9814
C -0.6513 -1.4802 4.0756
S 0.0669 -1.3342 5.6404
C 0.8062 2.1067 -2.2488
H -1.0556 2.2385 -1.1266
H -2.4550 -0.1535 1.2294
S -1.4937 -0.1382 3.3526
C -0.7284 2.3038 -2.1624
C 1.4570 1.8709 -0.8738
H 1.8425 0.2992 -2.9550
H 0.1093 -2.7882 0.9321
H -1.5179 1.4830 -4.0096
H -1.0342 3.2724 -2.5531
N -0.5018 -2.6524 3.5262
C -0.4299 -0.6884 0.8750
N 1.5204 -1.6709 -0.0576
C 1.0564 0.5648 -0.2641
C 0.9622 0.8992 -3.1816

Structure: c1nnc(SCc2cnnc(C[C@@H]3CCNC3)n2)s1